Bond lengths and angles (computed, isolated molecules, atoms numbered as in the SMILES, hydrogens last)

**CC(=O)[C@@H]1CO[C@H](C#N)C1**

bond: length (Å)
C1-C2: 1.506
C2=O3: 1.209
C2-C4: 1.520
C4-C5: 1.546
C5-O6: 1.420
O6-C7: 1.413
C7-C8: 1.481
C8#N9: 1.156
C7-C10: 1.535
C10-C4: 1.535

angle: value (degrees)
C1-C2-O3: 122.1
C1-C2-C4: 115.6
O3-C2-C4: 122.2
C2-C4-C5: 111.1
C2-C4-C10: 114.2
C5-C4-C10: 103.6
C4-C5-O6: 105.2
C5-O6-C7: 105.6
O6-C7-C8: 110.1
O6-C7-C10: 105.4
C8-C7-C10: 111.5
C7-C8-N9: 178.8
C7-C10-C4: 103.4

**CC(=O)[C@@H]1CO[C@@H](C(=O)O)C1**

bond: length (Å)
C1-C2: 1.503
C2=O3: 1.211
C2-C4: 1.517
C4-C5: 1.520
C5-O6: 1.440
O6-C7: 1.428
C7-C8: 1.529
C8=O9: 1.199
C8-O10: 1.336
C7-C11: 1.521
C11-C4: 1.536

angle: value (degrees)
C1-C2-O3: 122.5
C1-C2-C4: 116.3
O3-C2-C4: 121.2
C2-C4-C5: 114.2
C2-C4-C11: 111.2
C5-C4-C11: 100.9
C4-C5-O6: 105.8
C5-O6-C7: 109.5
O6-C7-C8: 109.8
O6-C7-C11: 106.6
C8-C7-C11: 111.6
C7-C8-O9: 122.6
C7-C8-O10: 114.4
O9-C8-O10: 123.1

**CC(=O)[C@@H]1CO[C@H](C(=O)O)C1**

bond: length (Å)
C1-C2: 1.501
C2=O3: 1.216
C2-C4: 1.512
C4-C5: 1.539
C5-O6: 1.410
O6-C7: 1.422
C7-C8: 1.521
C8=O9: 1.201
C8-O10: 1.332
C7-C11: 1.550
C11-C4: 1.535

angle: value (degrees)
C1-C2-O3: 121.6
C1-C2-C4: 117.1
O3-C2-C4: 121.3
C2-C4-C5: 107.1
C2-C4-C11: 113.1
C5-C4-C11: 101.5
C4-C5-O6: 103.9
C5-O6-C7: 106.7
O6-C7-C8: 109.5
O6-C7-C11: 106.0
C8-C7-C11: 113.0
C7-C8-O9: 121.8
C7-C8-O10: 115.9
O9-C8-O10: 122.3

**CC(=O)[C@@H]1CO[C@@H](C(C)(C)C)C1**

bond: length (Å)
C1-C2: 1.507
C2=O3: 1.211
C2-C4: 1.516
C4-C5: 1.553
C5-O6: 1.409
O6-C7: 1.427
C7-C8: 1.527
C8-C9: 1.527
C8-C10: 1.527
C8-C11: 1.528
C7-C12: 1.530
C12-C4: 1.533

angle: value (degrees)
C1-C2-O3: 121.9
C1-C2-C4: 115.7
O3-C2-C4: 122.4
C2-C4-C5: 109.5
C2-C4-C12: 114.4
C5-C4-C12: 103.3
C4-C5-O6: 105.8
C5-O6-C7: 105.7
O6-C7-C8: 109.9
O6-C7-C12: 104.2
C8-C7-C12: 117.7
C7-C8-C9: 111.6
C7-C8-C10: 108.3
C7-C8-C11: 108.5

**CC(=O)[C@@H]1CO[C@H](C(C)(C)C)C1**

bond: length (Å)
C1-C2: 1.512
C2=O3: 1.212
C2-C4: 1.513
C4-C5: 1.544
C5-O6: 1.413
O6-C7: 1.423
C7-C8: 1.528
C8-C9: 1.528
C8-C10: 1.527
C8-C11: 1.527
C7-C12: 1.534
C12-C4: 1.545

angle: value (degrees)
C1-C2-O3: 121.2
C1-C2-C4: 117.7
O3-C2-C4: 121.1
C2-C4-C5: 111.2
C2-C4-C12: 113.2
C5-C4-C12: 102.6
C4-C5-O6: 106.2
C5-O6-C7: 105.5
O6-C7-C8: 110.0
O6-C7-C12: 104.4
C8-C7-C12: 117.5
C7-C8-C9: 108.4
C7-C8-C10: 111.6
C7-C8-C11: 108.4

**CC(=O)[C@@H]1CO[C@H](C(C)=O)C1**

bond: length (Å)
C1-C2: 1.506
C2=O3: 1.212
C2-C4: 1.525
C4-C5: 1.521
C5-O6: 1.434
O6-C7: 1.420
C7-C8: 1.533
C8-C9: 1.499
C8=O10: 1.213
C7-C11: 1.521
C11-C4: 1.536

angle: value (degrees)
C1-C2-O3: 121.5
C1-C2-C4: 116.9
O3-C2-C4: 121.6
C2-C4-C5: 112.7
C2-C4-C11: 111.2
C5-C4-C11: 101.7
C4-C5-O6: 106.6
C5-O6-C7: 109.7
O6-C7-C8: 111.5
O6-C7-C11: 106.2
C8-C7-C11: 112.2
C7-C8-C9: 117.2
C7-C8-O10: 119.7
C9-C8-O10: 123.1